Effects of one substituent (calculated, gas phase, 298.15 K, ±2 kJ/mol)

**Bond dissociation enthalpy**

| substituent | molecule | product | bond dissociation enthalpy (kJ/mol) |
| --- | --- | --- | --- |
| methylsulfonyl | CS(=O)(=O)COC(=O)c1cccc(C=O)c1 | CS(=O)(=O)C[O] + O=[C]c1cccc(C=O)c1 | 420.2 |
| cyano | N#CCOC(=O)c1cccc(C=O)c1 | N#CC[O] + O=[C]c1cccc(C=O)c1 | 421.9 |
| aminomethyl | NCCOC(=O)c1cccc(C=O)c1 | NCC[O] + O=[C]c1cccc(C=O)c1 | 422.2 |
| isopropyl | CC(C)COC(=O)c1cccc(C=O)c1 | CC(C)C[O] + O=[C]c1cccc(C=O)c1 | 423.0 |
| phenyl | O=Cc1cccc(C(=O)OCc2ccccc2)c1 | O=[C]c1cccc(C=O)c1 + [O]Cc1ccccc1 | 423.1 |
| amino | NCOC(=O)c1cccc(C=O)c1 | NC[O] + O=[C]c1cccc(C=O)c1 | 425.8 |
| acetamido | CC(=O)NCOC(=O)c1cccc(C=O)c1 | CC(=O)NC[O] + O=[C]c1cccc(C=O)c1 | 427.3 |
| methoxycarbonyl | COC(=O)COC(=O)c1cccc(C=O)c1 | COC(=O)C[O] + O=[C]c1cccc(C=O)c1 | 429.3 |

| substituent | molecule | product | bond dissociation enthalpy (kJ/mol) |
| --- | --- | --- | --- |
| isopropenyl | C=C(C)CC(OC(C)=O)C(C)C | [CH2]C(=C)C + CC(=O)O[CH]C(C)C | 320.1 |
| silyl | CC(=O)OC(C[SiH3])C(C)C | CC(=O)O[CH]C(C)C + [CH2][SiH3] | 361.8 |
| phenoxy | CC(=O)OC(COc1ccccc1)C(C)C | CC(=O)O[CH]C(C)C + [CH2]Oc1ccccc1 | 363.4 |
| methyl | CCC(OC(C)=O)C(C)C | [CH2]C + CC(=O)O[CH]C(C)C | 368.9 |
| isopropyl | CC(=O)OC(CC(C)C)C(C)C | CC(=O)O[CH]C(C)C + [CH2]C(C)C | 371.6 |
| H | CC(=O)OC(C)C(C)C | CC(=O)O[CH]C(C)C + [CH3] | 374.3 |

**Hydration of the carbonyl group with O**

| substituent | molecule | product | reaction enthalpy (kJ/mol) |
| --- | --- | --- | --- |
| dimethylamino | CC#CCC(=O)CN(C)C | CC#CCC(O)(O)CN(C)C | -39.8 |
| methoxymethyl | CC#CCC(=O)CCOC | CC#CCC(O)(O)CCOC | -38.9 |
| amino | CC#CCC(=O)CN | CC#CCC(O)(O)CN | -38.7 |
| cyclopropyl | CC#CCC(=O)CC1CC1 | CC#CCC(O)(O)CC1CC1 | -33.0 |
| H | CC#CCC(C)=O | CC#CCC(C)(O)O | -29.5 |
| hydroxymethyl | CC#CCC(=O)CCO | CC#CCC(O)(O)CCO | -28.1 |
| dihydroxyboryl | CC#CCC(=O)CB(O)O | CC#CCC(O)(O)CB(O)O | -24.3 |